Bond dissociation enthalpy by substituent, calculated (gas phase, 298.15 K, machine-learned potential, ±1.8 kJ/mol)

substituent,molecule,product,bond dissociation enthalpy (kJ/mol)
phenyl,NC(CC=O)Cc1ccccc1,N[CH]CC=O + [CH2]c1ccccc1,300.0
dimethylamino,CN(C)CC(N)CC=O,[CH2]N(C)C + N[CH]CC=O,316.4
formyl,NC(CC=O)CC=O,N[CH]CC=O + [CH2]C=O,316.9
methylthio,CSCC(N)CC=O,[CH2]SC + N[CH]CC=O,318.2
acetyl,CC(=O)CC(N)CC=O,[CH2]C(C)=O + N[CH]CC=O,323.3
mercapto,NC(CS)CC=O,N[CH]CC=O + [CH2]S,324.2
acetamido,CC(=O)NCC(N)CC=O,[CH2]NC(C)=O + N[CH]CC=O,328.1
methoxycarbonyl,COC(=O)CC(N)CC=O,[CH2]C(=O)OC + N[CH]CC=O,332.1
methoxy,COCC(N)CC=O,[CH2]OC + N[CH]CC=O,334.5
tert-butyl,CC(C)(C)CC(N)CC=O,[CH2]C(C)(C)C + N[CH]CC=O,334.8
carboxy,NC(CC=O)CC(=O)O,N[CH]CC=O + [CH2]C(=O)O,335.9
hydroxy,NC(CO)CC=O,N[CH]CC=O + [CH2]O,340.1
aminomethyl,NCCC(N)CC=O,[CH2]CN + N[CH]CC=O,343.4
chloro,NC(CCl)CC=O,N[CH]CC=O + [CH2]Cl,343.7
benzyl,NC(CC=O)CCc1ccccc1,N[CH]CC=O + [CH2]Cc1ccccc1,347.2
bromo,NC(CBr)CC=O,N[CH]CC=O + [CH2]Br,347.4
H,CC(N)CC=O,[CH3] + N[CH]CC=O,348.2
fluoro,NC(CF)CC=O,N[CH]CC=O + [CH2]F,354.5
trifluoromethyl,NC(CC=O)CC(F)(F)F,N[CH]CC=O + [CH2]C(F)(F)F,355.8
methylsulfonyl,CS(=O)(=O)CC(N)CC=O,[CH2]S(C)(=O)=O + N[CH]CC=O,361.0